Bonds broken and formed (computed, isolated molecules, 298.15 K, bond dissociation enthalpies in kJ/mol, ±2 kJ/mol)

O=C(O)CC(O)CBr + ammonia (N) -> NCC(O)CC(=O)O + hydrogen bromide (Br)
Broken: C-Br in O=C(O)CC(O)CBr 299.4, N-H in ammonia (N) 448.6
Formed: C-N in NCC(O)CC(=O)O 368.4, Br-H in hydrogen bromide (Br) 364.7
ΔH = 748.0 - 733.1 = 14.9 kJ/mol

CCCC#CCN + hydrogen fluoride (F) -> fluoromethane (CF) + CCC#CCN
Broken: C-C in CCCC#CCN 379.1, F-H in hydrogen fluoride (F) 570.3
Formed: C-F in fluoromethane (CF) 461.5, C-H in CCC#CCN 428.0
ΔH = 949.4 - 889.5 = 59.9 kJ/mol

COOCC=CCF + bromine (BrBr) -> FCBr + COOCC=CBr
Broken: C-C in COOCC=CCF 430.4, Br-Br in bromine (BrBr) 192.5
Formed: C-Br in FCBr 291.9, C-Br in COOCC=CBr 336.5
ΔH = 622.9 - 628.4 = -5.5 kJ/mol

Nc1cccc(C=O)n1 + hydrogen fluoride (F) -> Nc1cccc(F)n1 + formaldehyde (C=O)
Broken: C-C in Nc1cccc(C=O)n1 394.7, F-H in hydrogen fluoride (F) 570.3
Formed: C-F in Nc1cccc(F)n1 530.7, C-H in formaldehyde (C=O) 368.5
ΔH = 965.0 - 899.2 = 65.8 kJ/mol